# Enthalpies of isomers (calculated, gas phase, 298.15 K, machine-learned potential, ±0.011 eV)

## C6H7F3O

isomer	ΔH relative to the lowest isomer listed (eV)
FC(F)(F)[C@@H]1C[C@H]1[C@@H]1CO1	0.000
FC(F)(F)[C@@H]1C[C@H]1[C@H]1CO1	0.006
FC(F)(F)[C@@H]1C[C@@H]1[C@@H]1CO1	0.142
FC(F)(F)[C@@H]1C[C@@H]1[C@H]1CO1	0.156

## C17H27FO4S

isomer	ΔH relative to the lowest isomer listed (eV)
CCC(C)(C)[C@@]1(Cc2occc2SC)O[C@@](F)(OC)CC[C@@H]1O	0.000
CCC(C)(C)[C@@]1(Cc2occc2SC)O[C@@](F)(OC)CC[C@H]1O	0.027
CCC(C)(C)[C@@]1(Cc2occc2SC)O[C@](F)(OC)CC[C@@H]1O	0.030
CCC(C)(C)[C@@]1(Cc2occc2SC)O[C@](F)(OC)CC[C@H]1O	0.093